Isomers (computed, isolated molecules, 298.15 K, from a machine-learned potential, ±0.9 kJ/mol)

C3H5FS:

isomer: relative enthalpy (kJ/mol)
CS/C=C\F: 0.1
CS/C=C/F: 0.0

C12H24N2S2:

CC[C@]1(CS[C@H]2CSCC[C@H](CN)C2)CN1: 8.5
CC[C@]1(CS[C@@H]2CSCC[C@@H](CN)C2)CN1: 6.8
CC[C@]1(CS[C@@H]2CSCC[C@H](CN)C2)CN1: 5.2
CC[C@]1(CS[C@H]2CSCC[C@@H](CN)C2)CN1: 0.0